Computed bond strengths (gas phase, 298.15 K, ±0.02 eV)

C=Cc1ccnc(Br)c1:

bond	radicals formed	bond dissociation enthalpy (eV)
C-Br	C=Cc1c[c]ncc1 + bromine atom, [Br]	3.371
C-H	C=[C]c1ccnc(Br)c1 + hydrogen atom, [H]	4.508
C-H	C=Cc1c[c]nc(Br)c1 + hydrogen atom, [H]	4.707
C-H	[CH]=Cc1ccnc(Br)c1 + hydrogen atom, [H]	4.820
C-H	C=Cc1[c]cnc(Br)c1 + hydrogen atom, [H]	4.927
C-H	C=Cc1[c]c(Br)ncc1 + hydrogen atom, [H]	4.938
C-C	vinyl radical, [CH]=C + Brc1c[c]ccn1	5.028

CSc1cc(C=O)[nH]n1:

bond	radicals formed	bond dissociation enthalpy (eV)
C-S	methyl radical, [CH3] + O=Cc1cc([S])n[nH]1	2.998
C-S	C[S] + O=Cc1c[c]n[nH]1	3.986
C-H	CSc1cc([C]=O)[nH]n1 + hydrogen atom, [H]	4.005
C-H	[CH2]Sc1cc(C=O)[nH]n1 + hydrogen atom, [H]	4.128
N-H	CSC1=N[N]C(C=O)=C1 + hydrogen atom, [H]	4.247
C-C	CSc1c[c][nH]n1 + formyl radical, [CH]=O	4.599
C-H	CSc1[c]c(C=O)[nH]n1 + hydrogen atom, [H]	5.267

C#CCNC(=O)OCCC:

bond	radicals formed	bond dissociation enthalpy (eV)
C-H	C#C[CH]NC(=O)OCCC + hydrogen atom, [H]	3.554
C-N	C#C[CH2] + CCCOC([NH])=O	3.562
C-C	C#CCNC(=O)O[CH2] + ethyl radical, [CH2]C	3.868
C-O	C#CCNC([O])=O + [CH2]CC	3.917
C-C	C#CCNC(=O)OC[CH2] + methyl radical, [CH3]	3.936
C-H	C#CCNC(=O)O[CH]CC + hydrogen atom, [H]	4.258
C-O	C#CCN[C]=O + CCC[O]	4.305
C-H	C#CCNC(=O)OC[CH]C + hydrogen atom, [H]	4.309
C-N	C#CC[NH] + CCCO[C]=O	4.371
C-H	C#CCNC(=O)OCC[CH2] + hydrogen atom, [H]	4.403
N-H	C#CC[N]C(=O)OCCC + hydrogen atom, [H]	4.697
C-C	[C]#C + [CH2]NC(=O)OCCC	5.036
C-H	[C]#CCNC(=O)OCCC + hydrogen atom, [H]	5.777

COC(=O)COCO:

bond	radicals formed	bond dissociation enthalpy (eV)
C-O	[CH2]C(=O)OC + [O]CO	3.454
C-H	COC(=O)[CH]OCO + hydrogen atom, [H]	3.735
C-O	methyl radical, [CH3] + [O]C(=O)COCO	3.868
C-C	CO[C]=O + [CH2]OCO	3.902
C-O	COC(=O)C[O] + [CH2]O	3.999
C-H	COC(=O)CO[CH]O + hydrogen atom, [H]	4.144
C-H	[CH2]OC(=O)COCO + hydrogen atom, [H]	4.329
C-O	[CH2]OCC(=O)OC + hydroxyl radical, [OH]	4.340
C-O	methoxy radical, C[O] + O=[C]COCO	4.356
O-H	COC(=O)COC[O] + hydrogen atom, [H]	4.563

CC#CC(CC(C)(C)C)=NC:

bond	radicals formed	bond dissociation enthalpy (eV)
C-N	CC#CC(=[N])CC(C)(C)C + methyl radical, [CH3]	3.310
C-C	[CH2]C(C#CC)=NC + tert-butyl radical, C[C](C)C	3.317
C-H	[CH2]N=C(C#CC)CC(C)(C)C + hydrogen atom, [H]	3.642
C-C	CC#CC(C[C](C)C)=NC + methyl radical, [CH3]	3.740
C-C	CC#C[C]=NC + [CH2]C(C)(C)C	3.744
C-H	[CH2]C#CC(CC(C)(C)C)=NC + hydrogen atom, [H]	3.854
C-H	CC#CC([CH]C(C)(C)C)=NC + hydrogen atom, [H]	3.910
C-H	[CH2]C(C)(C)CC(C#CC)=NC + hydrogen atom, [H]	4.437
C-C	[C]#CC + CN=[C]CC(C)(C)C	5.312
C-C	methyl radical, [CH3] + [C]#CC(CC(C)(C)C)=NC	5.445